Isomers (calculated, gas phase, 298.15 K, machine-learned potential, ±0.3 kcal/mol)

C6H11ClFN:

isomer: relative enthalpy (kcal/mol)
CN(/C=C/CF)CCCl: 32.8
N[C@@H]1CC[C@H](Cl)[C@@H](F)C1: 1.3
N[C@@H]1CC[C@@H](Cl)C[C@H]1F: 0.0

C9H11ClFN3OS:

O=C(N[C@H]1CC[C@H](F)CC1)c1nnc(Cl)s1: 0.5
O=C(N[C@H]1CC[C@@H](F)CC1)c1nnc(Cl)s1: 0.0